Tautomeric equilibria (calculated, gas phase, 298.15 K, ±0.03 eV)

{"tautomer_a": "CSC(NC(=O)c1ccccc1)c1ccccc1", "tautomer_b": "CSC(N=C(O)c1ccccc1)c1ccccc1", "delta_h_a_to_b_ev": 0.437, "delta_g_a_to_b_ev": 0.455}